**Geometry, computed (gas phase, Å, at the energy minimum)**

20
C5H11N2OP
H 1.334 1.097 -1.013
C 0.850 1.325 -0.061
H 2.343 1.387 1.982
C -2.127 -2.339 0.198
H 2.829 3.073 2.000
H -0.148 -1.760 -1.904
N 2.316 2.313 1.595
C -0.000 -0.687 0.791
H -1.372 -3.097 -0.014
H -0.181 1.624 -0.277
H -3.019 -2.556 -0.387
N 0.942 0.171 0.815
H -1.698 -1.183 -2.547
H -0.392 -0.038 -2.267
P -1.547 -0.645 -0.203
H -2.398 -2.389 1.251
H 0.097 -1.524 1.485
C -0.866 -0.940 -1.888
O 1.468 3.625 -0.052
C 1.570 2.544 0.495
SMILES: CP(C)/C=N\CC(N)=O

18
C5H10NOP
C 0.231 -1.077 -2.460
P -0.124 0.617 -1.837
H -2.499 0.353 -2.144
C 0.348 -0.158 3.112
H 1.094 1.698 2.473
H -1.975 -0.446 -0.639
H -2.138 1.314 -0.704
O 0.956 -0.769 3.954
C 1.018 0.689 2.056
H 1.301 -1.184 -2.636
H 2.030 0.311 1.877
H -0.099 -1.849 -1.766
H -0.277 -1.214 -3.414
H -0.754 -0.170 3.071
C 0.744 0.483 -0.243
C -1.852 0.432 -1.272
H 1.810 0.220 -0.299
N 0.188 0.752 0.869
SMILES: CP(C)/C=N/CC=O

18
C5H10NOP
H -0.410 3.384 -0.477
C 1.498 -1.341 1.506
C -0.797 1.819 -1.850
P 0.741 -0.602 0.002
C -0.483 0.468 0.882
O -1.403 0.789 -1.996
H 0.154 -2.810 -0.782
H -1.081 -1.619 -1.225
H 2.091 -2.207 1.214
C -0.238 2.309 -0.536
H 2.162 -0.621 1.981
H 0.846 2.154 -0.607
H -0.584 2.478 -2.710
H -1.020 -2.265 0.432
C -0.423 -1.956 -0.428
H -0.971 0.015 1.751
N -0.825 1.665 0.617
H 0.742 -1.660 2.227
SMILES: CP(C)/C=N\CC=O

23
C8H12NOP
C -2.027 0.430 0.213
C -1.210 1.512 -0.391
H 2.078 -1.725 -0.770
H 3.768 -1.505 -1.272
C 2.839 0.477 0.963
C -3.350 -0.978 1.334
H -3.209 1.214 1.855
H -1.528 2.459 0.041
C 2.755 -1.118 -1.371
C 0.946 0.927 -1.040
H -4.053 -1.398 2.030
C -2.912 0.383 1.240
C -2.694 -1.648 0.357
H 2.470 -1.195 -2.419
P 2.736 0.648 -0.853
H 3.838 0.130 1.226
H 2.674 1.448 1.424
H -2.694 -2.673 0.037
H -1.384 1.543 -1.474
N 0.205 1.312 -0.081
H 0.544 0.783 -2.053
O -1.883 -0.808 -0.339
H 2.090 -0.218 1.341
SMILES: CP(C)/C=N/Cc1ccco1

23
C8H12NOP
H 1.021 2.006 -1.275
H 1.710 -0.460 -4.035
H 2.876 0.395 -3.027
C -0.645 -0.048 3.314
H -3.199 -1.054 1.496
C 1.136 0.017 1.405
C -2.309 -0.728 2.001
P 1.024 -0.475 -1.712
C -2.034 -0.399 3.285
H -0.986 0.653 -2.582
H -1.371 -0.589 -1.369
C 1.813 0.242 -3.209
H -2.729 -0.403 4.105
H 1.420 -0.877 0.842
H -0.929 -1.068 -3.016
N 1.104 1.213 0.564
C -0.739 -0.347 -2.221
C -0.185 -0.196 2.047
O -1.194 -0.613 1.228
H 1.359 1.192 -3.494
H -0.067 0.275 4.160
H 1.867 0.187 2.193
C 1.058 1.076 -0.699
SMILES: CP(C)/C=N\Cc1ccco1

25
C9H13N2P
P -0.416 3.140 -0.621
H 1.706 -2.581 2.681
C -0.032 -3.939 0.312
C 0.702 -0.674 -1.465
C 1.287 -1.623 0.808
C -0.027 -2.950 -0.665
H -0.555 -4.871 0.138
H 0.308 3.878 1.557
H -0.550 -3.109 -1.598
N 0.657 0.643 -0.849
C -2.168 3.031 -0.071
C -0.257 1.436 -1.241
H 1.650 -0.752 -2.003
H -2.329 2.213 0.631
H -2.813 2.893 -0.938
N 0.576 -3.819 1.493
H -0.973 1.140 -2.022
C 1.220 -2.669 1.718
C 0.464 2.971 0.973
H -2.449 3.970 0.405
H 1.813 -0.712 1.052
H 1.528 2.859 0.782
H 0.114 2.104 1.533
C 0.649 -1.760 -0.422
H -0.108 -0.819 -2.190
SMILES: CP(C)/C=N/Cc1ccncc1